# Electron affinities of radicals (calculated, gas phase, 298.15 K, machine-learned potential, ±2 kJ/mol)

radical	anion	electron affinity (kJ/mol)
C#CCC1(Br)CC1([NH])F	C#CCC1(Br)CC1([NH-])F	199
[S]c1nnc2c(n1)CCCC2	[S-]c1nnc2c(n1)CCCC2	282
[C]#CCC1(Br)CC1(N)F	[C-]#CCC1(Br)CC1(N)F	316